## Geometry, computed (isolated molecules, Å, at the energy minimum)

### OC[C@@H](Cl)CC1CC1, C6H11ClO

19
C6H11ClO
O -0.61 2.49 -2.46
C 0.21 1.96 -1.45
C -0.21 0.57 -1.01
Cl -0.10 -0.52 -2.45
C 0.64 0.03 0.12
C 0.16 -1.29 0.65
C -0.98 -1.30 1.63
C 0.41 -1.63 2.09
H -0.58 1.89 -3.21
H 0.11 2.63 -0.60
H 1.26 1.94 -1.75
H -1.27 0.57 -0.74
H 1.68 -0.04 -0.22
H 0.62 0.77 0.92
H 0.20 -2.11 -0.05
H -1.70 -2.10 1.57
H -1.39 -0.34 1.92
H 0.93 -0.89 2.70
H 0.63 -2.65 2.35

Rotational constants (GHz): 3.102, 0.882, 0.765

### CC(=O)c1cccc(-c2ccc(F)cc2)c1, C14H11FO

27
C14H11FO
C -1.97 1.16 -4.02
C -0.80 0.87 -3.10
O 0.34 0.94 -3.50
C -1.09 0.49 -1.69
C -2.39 0.38 -1.19
C -2.60 0.02 0.13
C -1.52 -0.24 0.97
C -0.21 -0.13 0.49
C 0.94 -0.41 1.38
C 0.92 -0.01 2.72
C 2.00 -0.25 3.56
C 3.11 -0.90 3.04
F 4.15 -1.14 3.84
C 3.17 -1.31 1.72
C 2.08 -1.06 0.89
C -0.01 0.23 -0.84
H -2.58 1.97 -3.61
H -2.60 0.28 -4.11
H -1.58 1.45 -4.99
H -3.24 0.57 -1.84
H -3.61 -0.08 0.51
H -1.70 -0.54 1.99
H 0.06 0.52 3.11
H 2.00 0.06 4.59
H 4.05 -1.82 1.35
H 2.11 -1.39 -0.14
H 0.99 0.34 -1.24

Rotational constants (GHz): 1.353, 0.241, 0.209

### C[C@@H](c1cccc(/N=C/[C@@H]2CCCO2)c1)c1ncccn1, C17H19N3O

40
C17H19N3O
C -3.43 -0.92 -1.66
C -2.01 -0.34 -1.66
C -1.08 -1.14 -0.77
C -0.91 -2.51 -0.94
C -0.06 -3.22 -0.09
C 0.63 -2.58 0.92
C 0.50 -1.20 1.07
N 1.22 -0.56 2.11
C 1.82 0.52 1.83
C 2.59 1.31 2.86
C 2.12 1.09 4.29
C 1.04 2.16 4.43
C 1.66 3.31 3.64
O 2.38 2.70 2.57
C -0.36 -0.49 0.23
C -1.45 -0.25 -3.05
N -1.57 -1.33 -3.84
C -1.04 -1.24 -5.06
C -0.38 -0.10 -5.50
C -0.32 0.96 -4.60
N -0.84 0.89 -3.38
H -3.82 -0.95 -0.64
H -3.44 -1.92 -2.07
H -4.09 -0.30 -2.26
H -2.04 0.68 -1.28
H -1.45 -3.03 -1.72
H 0.05 -4.29 -0.22
H 1.28 -3.12 1.60
H 1.83 0.95 0.82
H 3.66 1.09 2.74
H 2.93 1.28 4.98
H 1.75 0.08 4.43
H 0.83 2.43 5.46
H 0.12 1.83 3.95
H 0.93 3.99 3.21
H 2.36 3.88 4.26
H -0.49 0.58 0.38
H -1.14 -2.11 -5.69
H 0.04 -0.03 -6.49
H 0.17 1.89 -4.87

Rotational constants (GHz): 0.553, 0.142, 0.127